# Isomers (computed, isolated molecules, 298.15 K)

## C4H6N2O2 (±0.4 kcal/mol)

| isomer | enthalpy above the lowest of these (kcal/mol) |
| --- | --- |
| NCc1oncc1O | 18.9 |
| OCCc1nnco1 | 0.0 |
| COc1nonc1C | 38.8 |
| NCc1cc(O)on1 | 14.9 |
| Cc1nc(CO)no1 | 3.8 |

## C9H11BrS (±0.5 kcal/mol)

| isomer | enthalpy above the lowest of these (kcal/mol) |
| --- | --- |
| C=C[C@@H](Br)CCc1cccs1 | 18.9 |
| BrCSCCc1ccccc1 | 4.7 |
| SC[C@@H](Br)Cc1ccccc1 | 0.0 |
| C=CCC[C@@H](Br)c1cccs1 | 20.2 |
| Br[C@@H]1CC[C@@H](c2cccs2)C1 | 4.4 |

## C18H26N4O (±1 kcal/mol)

| isomer | enthalpy above the lowest of these (kcal/mol) |
| --- | --- |
| Cc1ccccc1[C@@H](C)n1nncc1NC[C@H]1CCCCOC1 | 30.1 |
| CN(c1ccc2cccnc2c1)[C@@H]1C[C@@H](CN)[C@@H](CN)C[C@H]1O | 0.0 |
| OCN1CC[C@@H]2CCC[C@@H]3CCC[C@@]32[C@H](C#Cc2nc[nH]n2)C1 | 46.4 |
| CCOc1cc([C@@H](CNc2ccccc2)N(C)C)c(NC)cn1 | 17.1 |